# Bond dissociation enthalpy by substituent (calculated, isolated molecules, 298.15 K, from a machine-learned potential, ±0.03 eV)

| substituent | molecule | product | bond dissociation enthalpy (eV) |
| --- | --- | --- | --- |
| methoxycarbonyl | COC(=O)Cc1cccc(-c2ccco2)c1 | [CH2]C(=O)OC + [c]1cccc(-c2ccco2)c1 | 4.272 |
| carbamoyl | NC(=O)Cc1cccc(-c2ccco2)c1 | [CH2]C(N)=O + [c]1cccc(-c2ccco2)c1 | 4.348 |
| carboxymethyl | O=C(O)CCc1cccc(-c2ccco2)c1 | [CH2]CC(=O)O + [c]1cccc(-c2ccco2)c1 | 4.477 |
| H | Cc1cccc(-c2ccco2)c1 | [CH3] + [c]1cccc(-c2ccco2)c1 | 4.478 |
| fluoro | FCc1cccc(-c2ccco2)c1 | [CH2]F + [c]1cccc(-c2ccco2)c1 | 4.488 |
| 2-hydroxyethyl | OCCCc1cccc(-c2ccco2)c1 | [CH2]CCO + [c]1cccc(-c2ccco2)c1 | 4.499 |